Bond lengths and angles of C#Cc1ncc(C(F)(F)NC[C@@H]2NC[C@H]3CCCO[C@@H]32)cn1, calculated (isolated molecules, atoms numbered as in the SMILES, hydrogens last):

bond	length (Å)
C1#C2	1.205
C2-C3	1.438
C3:N4	1.336
N4:C5	1.335
C5:C6	1.384
C6-C7	1.504
C7-F8	1.362
C7-F9	1.382
C7-N10	1.399
N10-C11	1.457
C11-C12	1.522
C12-N13	1.480
N13-C14	1.479
C14-C15	1.515
C15-C16	1.515
C16-C17	1.533
C17-C18	1.526
C18-O19	1.428
O19-C20	1.406
C6:C21	1.391
C21:N22	1.328
N22:C3	1.341
C20-C12	1.529
C20-C15	1.519

angle	value (degrees)
C1-C2-C3	179.8
C2-C3-N4	116.7
C2-C3-N22	116.5
N4-C3-N22	126.9
C3-N4-C5	116.1
N4-C5-C6	122.1
C5-C6-C7	123.9
C5-C6-C21	116.7
C7-C6-C21	119.4
C6-C7-F8	109.8
C6-C7-F9	108.6
C6-C7-N10	112.7
F8-C7-F9	104.6
F8-C7-N10	107.5